Bond dissociation enthalpies (computed, isolated molecules, 298.15 K, some bonds left out, ±2 kJ/mol)

CC(=O)CC=CS(C)(=O)=O:

bond: radicals formed | bond dissociation enthalpy (kJ/mol)
- C-C: acetyl radical, C[C]=O + [CH2]C=CS(C)(=O)=O | 290
- C-S: CC(=O)CC=C[S](=O)=O + methyl radical, [CH3] | 306
- C-S: [CH]=CCC(C)=O + C[S](=O)=O | 343
- C-H: CC(=O)[CH]C=CS(C)(=O)=O + hydrogen atom, [H] | 350
- C-C: methyl radical, [CH3] + CS(=O)(=O)C=CC[C]=O | 360
- C-C: [CH2]C(C)=O + [CH]=CS(C)(=O)=O | 403
- C-H: [CH2]C(=O)CC=CS(C)(=O)=O + hydrogen atom, [H] | 407
- C-H: [CH2]S(=O)(=O)C=CCC(C)=O + hydrogen atom, [H] | 435
- C-H: CC(=O)C[C]=CS(C)(=O)=O + hydrogen atom, [H] | 442
- C-H: CC(=O)CC=[C]S(C)(=O)=O + hydrogen atom, [H] | 464

CC(=O)NC=CC(=O)O:

- C-N: acetyl radical, C[C]=O + [NH]C=CC(=O)O | 369
- C-C: methyl radical, [CH3] + O=[C]NC=CC(=O)O | 381
- C-H: [CH2]C(=O)NC=CC(=O)O + hydrogen atom, [H] | 409
- N-H: CC(=O)[N]C=CC(=O)O + hydrogen atom, [H] | 429
- C-O: CC(=O)NC=C[C]=O + hydroxyl radical, [OH] | 465
- O-H: CC(=O)NC=CC([O])=O + hydrogen atom, [H] | 467
- C-C: [CH]=CNC(C)=O + O=[C]O | 472
- C-H: CC(=O)N[C]=CC(=O)O + hydrogen atom, [H] | 476
- C-H: CC(=O)NC=[C]C(=O)O + hydrogen atom, [H] | 487
- C-N: CC([NH])=O + [CH]=CC(=O)O | 496

CC(=O)NC=CC(=O)OO:

- O-O: CC(=O)NC=CC([O])=O + hydroxyl radical, [OH] | 198
- C-O: CC(=O)NC=C[C]=O + [O]O | 350
- C-N: acetyl radical, C[C]=O + [NH]C=CC(=O)OO | 371
- C-C: methyl radical, [CH3] + O=[C]NC=CC(=O)OO | 382
- O-H: CC(=O)NC=CC(=O)O[O] + hydrogen atom, [H] | 403
- C-H: [CH2]C(=O)NC=CC(=O)OO + hydrogen atom, [H] | 409
- N-H: CC(=O)[N]C=CC(=O)OO + hydrogen atom, [H] | 430
- C-H: CC(=O)N[C]=CC(=O)OO + hydrogen atom, [H] | 477
- C-H: CC(=O)NC=[C]C(=O)OO + hydrogen atom, [H] | 490
- C-N: CC([NH])=O + [CH]=CC(=O)OO | 497

CC(=O)NC=CCC(=O)O:

- C-H: CC(=O)NC=C[CH]C(=O)O + hydrogen atom, [H] | 321
- C-C: [CH2]C=CNC(C)=O + O=[C]O | 325
- C-N: acetyl radical, C[C]=O + [NH]C=CCC(=O)O | 356
- C-C: methyl radical, [CH3] + O=[C]NC=CCC(=O)O | 376
- N-H: CC(=O)[N]C=CCC(=O)O + hydrogen atom, [H] | 399
- C-H: [CH2]C(=O)NC=CCC(=O)O + hydrogen atom, [H] | 410
- C-C: [CH]=CNC(C)=O + [CH2]C(=O)O | 419
- C-O: CC(=O)NC=CC[C]=O + hydroxyl radical, [OH] | 462
- C-H: CC(=O)N[C]=CCC(=O)O + hydrogen atom, [H] | 465
- C-H: CC(=O)NC=[C]CC(=O)O + hydrogen atom, [H] | 470
- C-N: CC([NH])=O + [CH]=CCC(=O)O | 471

CC(=O)NC=CCF:

- C-H: CC(=O)NC=C[CH]F + hydrogen atom, [H] | 344
- C-N: acetyl radical, C[C]=O + [NH]C=CCF | 345
- C-C: methyl radical, [CH3] + O=[C]NC=CCF | 374
- N-H: CC(=O)[N]C=CCF + hydrogen atom, [H] | 398
- C-F: [CH2]C=CNC(C)=O + fluorine atom, [F] | 400
- C-H: [CH2]C(=O)NC=CCF + hydrogen atom, [H] | 418
- C-C: [CH]=CNC(C)=O + [CH2]F | 435
- C-H: CC(=O)N[C]=CCF + hydrogen atom, [H] | 462
- C-N: CC([NH])=O + [CH]=CCF | 466
- C-H: CC(=O)NC=[C]CF + hydrogen atom, [H] | 467

CC(=O)NC=CCN:

- C-N: [CH2]C=CNC(C)=O + amino radical, [NH2] | 298
- C-H: CC(=O)NC=C[CH]N + hydrogen atom, [H] | 332
- C-N: acetyl radical, C[C]=O + [NH]C=CCN | 353
- C-C: methyl radical, [CH3] + NCC=CN[C]=O | 372
- N-H: CC(=O)[N]C=CCN + hydrogen atom, [H] | 403
- C-C: [CH]=CNC(C)=O + [CH2]N | 407
- C-H: [CH2]C(=O)NC=CCN + hydrogen atom, [H] | 409
- N-H: CC(=O)NC=CC[NH] + hydrogen atom, [H] | 418
- C-H: CC(=O)N[C]=CCN + hydrogen atom, [H] | 465
- C-H: CC(=O)NC=[C]CN + hydrogen atom, [H] | 470
- C-N: CC([NH])=O + [CH]=CCN | 472

CC(=O)NC=CS:

- C-N: acetyl radical, C[C]=O + [NH]C=CS | 318
- N-H: CC(=O)[N]C=CS + hydrogen atom, [H] | 368
- C-S: [CH]=CNC(C)=O + sulfanyl radical, [SH] | 374
- C-C: methyl radical, [CH3] + O=[C]NC=CS | 376
- C-H: [CH2]C(=O)NC=CS + hydrogen atom, [H] | 409
- C-H: CC(=O)NC=[C]S + hydrogen atom, [H] | 448
- C-H: CC(=O)N[C]=CS + hydrogen atom, [H] | 462
- C-N: CC([NH])=O + [CH]=CS | 467

CC(=O)NC=Cc1cccs1:

- C-N: acetyl radical, C[C]=O + [NH]C=Cc1cccs1 | 314
- N-H: CC(=O)[N]C=Cc1cccs1 + hydrogen atom, [H] | 361
- C-C: methyl radical, [CH3] + O=[C]NC=Cc1cccs1 | 376
- C-H: [CH2]C(=O)NC=Cc1cccs1 + hydrogen atom, [H] | 412
- C-H: CC(=O)NC=[C]c1cccs1 + hydrogen atom, [H] | 435
- C-H: CC(=O)N[C]=Cc1cccs1 + hydrogen atom, [H] | 462
- C-N: CC([NH])=O + [CH]=Cc1cccs1 | 465
- C-H: CC(=O)NC=Cc1[c]ccs1 + hydrogen atom, [H] | 475
- C-H: CC(=O)NC=Cc1c[c]cs1 + hydrogen atom, [H] | 484
- C-H: CC(=O)NC=Cc1cc[c]s1 + hydrogen atom, [H] | 494
- C-C: [CH]=CNC(C)=O + [c]1cccs1 | 519